Calculated electron affinities of radicals (gas phase, 298.15 K, machine-learned potential, ±0.7 kcal/mol):

radical                                    anion                                     electron affinity (kcal/mol)
COC1c2ccc(C#N)cc2CC(C(=O)C2=N[N]N=N2)C1Br  COC1c2ccc(C#N)cc2CC(C(=O)c2nn[n-]n2)C1Br  117.4